Distorted molecules: computed positions (Å), relaxed positions (Å), forces (eV/Å, ±0.009) and work on the way back, half of force times distance (eV); atoms in the order of the SMILES, hydrogens last

## N#C/C=C\c1cccc([N+](=O)[O-])c1

N1: at (-0.076, -2.610, 3.405); relaxed (-0.076, -2.610, 3.405); force (-0.009, 0.004, -0.024); work (0.000)
C2: at (0.313, -1.537, 3.204); relaxed (0.313, -1.537, 3.204); force (-0.006, -0.017, -0.003); work (0.000)
C3: at (0.807, -0.215, 2.997); relaxed (0.807, -0.215, 2.997); force (0.008, 0.024, -0.003); work (0.000)
C4: at (0.752, 0.474, 1.843); relaxed (0.752, 0.474, 1.843); force (0.093, 0.216, -0.001); work (0.000)
C5: at (0.202, 0.098, 0.540); relaxed (0.202, 0.098, 0.540); force (0.675, 0.575, 1.376); work (0.000)
C6: at (-0.414, -1.129, 0.255); relaxed (-0.414, -1.129, 0.255); force (3.009, 2.680, 6.207); work (0.000)
C7: at (-0.767, -1.107, -0.955); relaxed (-0.908, -1.392, -1.015); force (-6.693, -13.553, -2.795); work (2.487)
C8: at (-0.804, -0.451, -2.032); relaxed (-0.804, -0.451, -2.032); force (1.218, 5.860, -4.383); work (0.000)
C9: at (-0.193, 0.757, -1.736); relaxed (-0.193, 0.757, -1.736); force (0.274, 1.264, -0.925); work (0.000)
N10: at (-0.074, 1.772, -2.792); relaxed (-0.074, 1.772, -2.792); force (0.151, 0.290, 0.081); work (0.000)
O11: at (0.472, 2.826, -2.504); relaxed (0.472, 2.826, -2.504); force (0.009, 0.060, -0.056); work (0.000)
O12: at (-0.530, 1.498, -3.892); relaxed (-0.530, 1.498, -3.892); force (-0.028, -0.083, 0.021); work (0.000)
C13: at (0.309, 1.047, -0.481); relaxed (0.309, 1.047, -0.481); force (0.056, 0.155, 0.003); work (0.000)
H14: at (1.260, 0.246, 3.862); relaxed (1.260, 0.246, 3.862); force (-0.005, -0.012, -0.008); work (0.000)
H15: at (1.182, 1.468, 1.875); relaxed (1.182, 1.468, 1.875); force (0.018, 0.014, 0.044); work (0.000)
H16: at (-0.513, -1.882, 1.020); relaxed (-0.513, -1.882, 1.020); force (-0.230, -0.204, -0.486); work (0.000)
H17: at (-1.379, -2.343, -1.216); relaxed (-1.379, -2.343, -1.216); force (1.578, 3.193, 0.671); work (0.000)
H18: at (-1.182, -0.633, -3.025); relaxed (-1.182, -0.633, -3.025); force (-0.105, -0.444, 0.286); work (0.000)
H19: at (0.776, 2.005, -0.308); relaxed (0.776, 2.005, -0.308); force (-0.014, -0.023, -0.006); work (0.000)

Sum of the work: 2.487 eV. Energy above the relaxed shape: 2.904 eV

## C#CC[C@@H](O)C(=O)COc1ccccc1

C1: at (2.968, 2.859, 2.065); relaxed (2.968, 2.859, 2.065); force (0.008, 0.034, 0.009); work (0.000)
C2: at (2.720, 1.751, 1.662); relaxed (2.720, 1.751, 1.662); force (-0.003, -0.010, -0.011); work (0.000)
C3: at (2.346, 0.432, 1.160); relaxed (2.346, 0.432, 1.160); force (-0.003, -0.008, 0.008); work (0.000)
C4: at (0.913, 0.041, 1.561); relaxed (0.913, 0.041, 1.561); force (0.020, -0.012, 0.011); work (0.000)
O5: at (0.831, -0.230, 2.929); relaxed (0.831, -0.230, 2.929); force (0.000, 0.001, -0.014); work (0.000)
C6: at (-0.062, 1.146, 1.196); relaxed (-0.062, 1.146, 1.196); force (-0.021, -0.009, 0.009); work (0.000)
O7: at (-0.734, 1.676, 2.052); relaxed (-0.734, 1.676, 2.052); force (0.006, 0.000, -0.004); work (0.000)
C8: at (-0.124, 1.622, -0.243); relaxed (-0.124, 1.622, -0.243); force (0.034, 0.013, -0.004); work (0.000)
O9: at (0.225, 0.631, -1.185); relaxed (0.225, 0.631, -1.185); force (0.005, 0.013, 0.005); work (0.000)
C10: at (-0.677, -0.379, -1.390); relaxed (-0.677, -0.379, -1.390); force (0.001, 0.006, 0.013); work (0.000)
C11: at (-0.300, -1.329, -2.339); relaxed (-0.300, -1.329, -2.339); force (-0.040, 0.009, 0.023); work (0.000)
C12: at (-1.138, -2.398, -2.610); relaxed (-1.138, -2.398, -2.610); force (-0.032, -0.108, -0.054); work (0.000)
C13: at (-2.354, -2.532, -1.941); relaxed (-2.354, -2.532, -1.941); force (-1.559, -1.990, -0.497); work (0.000)
C14: at (-2.718, -1.582, -0.999); relaxed (-2.718, -1.582, -0.999); force (-0.118, -0.092, -0.005); work (0.000)
C15: at (-1.887, -0.498, -0.714); relaxed (-1.887, -0.498, -0.714); force (0.032, -0.011, -0.019); work (0.000)
H16: at (3.205, 3.828, 2.429); relaxed (3.205, 3.828, 2.429); force (-0.004, -0.017, -0.002); work (0.000)
H17: at (2.437, 0.407, 0.074); relaxed (2.437, 0.407, 0.074); force (0.002, 0.001, 0.000); work (0.000)
H18: at (3.011, -0.327, 1.571); relaxed (3.011, -0.327, 1.571); force (-0.004, 0.005, -0.005); work (0.000)
H19: at (0.643, -0.854, 0.992); relaxed (0.643, -0.854, 0.992); force (-0.006, 0.000, 0.000); work (0.000)
H20: at (0.239, 0.436, 3.303); relaxed (0.239, 0.436, 3.303); force (-0.002, 0.007, 0.002); work (0.000)
H21: at (0.620, 2.412, -0.351); relaxed (0.620, 2.412, -0.351); force (-0.008, -0.011, 0.000); work (0.000)
H22: at (-1.110, 2.046, -0.434); relaxed (-1.110, 2.046, -0.434); force (-0.016, 0.003, -0.005); work (0.000)
H23: at (0.644, -1.207, -2.848); relaxed (0.644, -1.207, -2.848); force (0.003, -0.008, -0.008); work (0.000)
H24: at (-0.842, -3.131, -3.347); relaxed (-0.842, -3.131, -3.347); force (0.005, 0.011, 0.003); work (0.000)
H25: at (-3.069, -3.451, -2.174); relaxed (-3.004, -3.368, -2.152); force (1.686, 2.171, 0.549); work (0.151)
H26: at (-3.656, -1.674, -0.470); relaxed (-3.656, -1.674, -0.470); force (0.016, 0.005, -0.004); work (0.000)
H27: at (-2.196, 0.222, 0.029); relaxed (-2.196, 0.222, 0.029); force (-0.004, -0.002, -0.003); work (0.000)

Sum of the work: 0.151 eV. Energy above the relaxed shape: 0.167 eV

## C/N=C(/C[C@@H]1CO1)[C@H]1CO1

C1: at (-1.217, -2.187, -1.062); relaxed (-1.243, -2.168, -1.085); force (-0.377, -0.218, -2.278); work (0.029)
N2: at (-1.369, -0.936, -0.369); relaxed (-1.354, -0.918, -0.343); force (0.873, 0.594, 0.537); work (0.019)
C3: at (-0.358, -0.133, -0.382); relaxed (-0.369, -0.111, -0.360); force (-3.180, 0.898, 0.952); work (0.038)
C4: at (-0.482, 1.168, 0.351); relaxed (-0.474, 1.182, 0.402); force (2.825, -1.797, 1.797); work (0.045)
C5: at (0.337, 1.057, 1.661); relaxed (0.342, 1.148, 1.668); force (2.897, 2.462, -3.220); work (0.108)
C6: at (-0.283, 0.701, 2.826); relaxed (-0.242, 0.637, 2.904); force (0.668, -2.557, 5.804); work (0.322)
O7: at (0.021, 2.081, 2.702); relaxed (-0.077, 2.046, 2.694); force (-0.949, -0.484, -1.067); work (0.059)
C8: at (0.855, -0.357, -1.053); relaxed (0.912, -0.379, -1.081); force (4.587, -1.050, -2.501); work (0.177)
C9: at (1.336, 0.493, -2.228); relaxed (1.355, 0.506, -2.168); force (-1.250, 0.999, 3.717); work (0.106)
O10: at (1.966, 0.597, -0.845); relaxed (1.965, 0.569, -0.885); force (-1.688, -0.855, -1.803); work (0.049)
H11: at (-2.221, -2.622, -1.233); relaxed (-2.238, -2.585, -1.209); force (0.571, 0.252, 0.100); work (0.001)
H12: at (-0.638, -2.932, -0.530); relaxed (-0.647, -2.891, -0.523); force (0.248, 0.037, 0.256); work (0.001)
H13: at (-0.743, -2.022, -2.097); relaxed (-0.796, -2.044, -2.072); force (-0.621, -0.453, 1.336); work (0.038)
H14: at (-1.422, 1.392, 0.632); relaxed (-1.520, 1.335, 0.659); force (-3.394, 0.249, 0.753); work (0.169)
H15: at (-0.104, 2.015, -0.099); relaxed (-0.133, 2.016, -0.215); force (1.019, 1.522, -1.656); work (0.082)
H16: at (1.469, 1.097, 1.536); relaxed (1.417, 1.093, 1.542); force (-1.698, -0.799, 0.081); work (0.046)
H17: at (-1.290, 0.313, 2.893); relaxed (-1.268, 0.291, 2.889); force (-0.379, 0.562, -0.415); work (-0.010)
H18: at (0.338, 0.223, 3.693); relaxed (0.396, 0.216, 3.668); force (-0.993, 0.665, -1.686); work (-0.010)
H19: at (1.229, -1.415, -1.113); relaxed (1.251, -1.407, -1.105); force (-0.416, 1.126, 0.249); work (0.001)
H20: at (2.000, 0.080, -2.942); relaxed (1.978, 0.104, -2.955); force (0.230, -0.196, -0.657); work (-0.001)
H21: at (0.674, 1.381, -2.407); relaxed (0.744, 1.361, -2.427); force (1.027, -0.957, -0.301); work (0.049)

Sum of the work: 1.318 eV. Energy above the relaxed shape: 1.336 eV

## C=C[C@@H](OC/C=C/CN)N(C)C

C1: at (0.100, 3.183, -0.699); relaxed (0.113, 3.166, -0.746); force (-2.558, 1.477, -6.979); work (0.135)
C2: at (-0.232, 2.132, -1.462); relaxed (-0.140, 2.063, -1.447); force (3.134, -1.668, 5.313); work (0.242)
C3: at (0.079, 0.666, -0.920); relaxed (0.057, 0.682, -0.895); force (-2.626, 2.984, -1.748); work (0.031)
O4: at (-1.087, 0.003, -1.308); relaxed (-1.072, -0.064, -1.286); force (-0.455, -2.397, 1.202); work (0.090)
C5: at (-1.182, -1.298, -0.546); relaxed (-1.155, -1.344, -0.659); force (1.437, -1.298, -5.983); work (0.387)
C6: at (-1.439, -1.158, 0.835); relaxed (-1.479, -1.229, 0.798); force (-4.250, 1.487, -0.785); work (0.047)
C7: at (-0.688, -1.656, 1.730); relaxed (-0.671, -1.666, 1.763); force (2.536, -0.974, 3.976); work (0.092)
C8: at (-0.960, -1.609, 3.212); relaxed (-0.936, -1.577, 3.242); force (0.084, 2.286, 0.200); work (0.041)
N9: at (-2.192, -0.957, 3.672); relaxed (-2.178, -0.953, 3.667); force (1.061, 3.484, -0.880); work (0.017)
N10: at (1.229, 0.006, -1.317); relaxed (1.275, 0.016, -1.337); force (2.482, 0.191, -0.750); work (0.066)
C11: at (1.500, 0.040, -2.768); relaxed (1.436, 0.002, -2.781); force (-4.128, -1.842, 0.345); work (0.165)
C12: at (2.422, 0.542, -0.626); relaxed (2.455, 0.539, -0.678); force (1.244, -0.889, -3.754); work (0.119)
H13: at (0.418, 3.142, 0.205); relaxed (0.440, 3.108, 0.284); force (1.999, -0.568, 5.790); work (0.260)
H14: at (-0.008, 4.206, -1.138); relaxed (-0.007, 4.150, -1.176); force (0.048, -0.925, 0.525); work (0.016)
H15: at (-0.460, 2.181, -2.415); relaxed (-0.480, 2.127, -2.474); force (-1.439, 0.509, -4.412); work (0.131)
H16: at (0.099, 0.783, 0.113); relaxed (0.124, 0.737, 0.197); force (0.215, -0.002, 2.146); work (0.093)
H17: at (-1.957, -1.872, -1.125); relaxed (-1.954, -1.859, -1.191); force (0.109, 0.879, 0.858); work (-0.022)
H18: at (-0.255, -1.955, -0.878); relaxed (-0.223, -1.891, -0.801); force (-1.299, 1.573, 1.344); work (0.081)
H19: at (-2.476, -0.765, 1.077); relaxed (-2.417, -0.744, 1.045); force (1.442, -0.276, -0.106); work (0.041)
H20: at (0.303, -2.025, 1.504); relaxed (0.269, -2.133, 1.481); force (0.015, -0.254, -0.373); work (0.018)
H21: at (-0.900, -2.540, 3.678); relaxed (-0.902, -2.584, 3.665); force (-0.189, -1.912, 0.388); work (0.040)
H22: at (-0.146, -1.079, 3.740); relaxed (-0.110, -1.038, 3.709); force (-0.052, 0.039, -0.563); work (0.009)
H23: at (-2.248, 0.082, 3.244); relaxed (-2.235, -0.007, 3.313); force (0.287, -3.120, 1.279); work (0.185)
H24: at (-2.961, -1.412, 3.267); relaxed (-2.971, -1.452, 3.286); force (-1.334, -0.738, -0.569); work (0.016)
H25: at (2.217, -0.679, -3.036); relaxed (2.223, -0.706, -3.042); force (1.097, -0.785, -0.178); work (0.014)
H26: at (0.514, -0.278, -3.283); relaxed (0.509, -0.325, -3.245); force (1.454, 0.264, 0.774); work (0.005)
H27: at (1.689, 0.968, -3.193); relaxed (1.713, 0.983, -3.189); force (0.840, 2.030, -0.360); work (0.025)
H28: at (2.676, 1.560, -1.008); relaxed (2.677, 1.579, -0.957); force (-0.316, -0.288, 0.695); work (0.015)
H29: at (2.388, 0.461, 0.416); relaxed (2.324, 0.493, 0.402); force (-0.188, -0.031, 1.481); work (-0.005)
H30: at (3.246, -0.107, -1.072); relaxed (3.313, -0.076, -0.946); force (-0.650, 0.767, 1.123); work (0.061)

Sum of the work: 2.412 eV. Energy above the relaxed shape: 2.369 eV